Vibrations of CN(CF)[C@H](CCc1cnsn1)[C@]1([N+](=O)[O-])CSC[C@H]2CCC[C@H]21, C15H23FN4O2S2, calculated (isolated molecules, harmonic)

Vibrational wavenumbers, cm⁻¹: 22, 32, 43, 59, 62, 76, 90, 97, 116, 118, 136, 141, 167, 176, 211, 216, 219, 226, 269, 290, 310, 322, 326, 342, 363, 369, 405, 427, 441, 460, 528, 535, 568, 596, 615, 616, 658, 694, 710, 724, 756, 769, 785, 796, 806, 816, 839, 850, 866, 882, 886, 887, 895, 910, 913, 950, 962, 973, 987, 995, 1023, 1041, 1046, 1059, 1064, 1080, 1099, 1109, 1139, 1151, 1154, 1164, 1189, 1216, 1224, 1237, 1241, 1257, 1265, 1267, 1276, 1285, 1303, 1311, 1314, 1322, 1329, 1337, 1339, 1355, 1367, 1374, 1390, 1393, 1394, 1404, 1412, 1414, 1452, 1466, 1470, 1476, 1485, 1489, 1495, 1504, 1506, 1521, 1525, 1533, 1535, 1592, 3022, 3038, 3046, 3058, 3059, 3062, 3064, 3072, 3076, 3083, 3087, 3091, 3095, 3098, 3101, 3108, 3115, 3123, 3125, 3133, 3147, 3170, 3210
Zero-point energy: 10.531 eV
Entropy at 298.15 K (vibrations below 60 cm^-1 counted as 60): 667.2 J/(mol K)
Rotational constants (GHz): 0.262, 0.205, 0.168